**Bond strengths of CC=C=CC1CO1 (calculated, isolated molecules, 298.15 K, machine-learned potential, ±0.019 eV)**

bond: radicals formed; bond dissociation enthalpy (eV)
C-C: [CH3] + [CH]=C=CC1CO1; 3.428
C-C: [CH]=C=CC + [CH]1CO1; 3.722
C-H: C[C]=C=CC1CO1 + [H]; 3.741
C-H: [CH2]C=C=CC1CO1 + [H]; 3.868
C-H: CC=C=[C]C1CO1 + [H]; 3.908
C-H: CC=C=C[C]1CO1 + [H]; 4.216
C-H: CC=C=CC1[CH]O1 + [H]; 4.477